**Vibrations (computed, gas phase, harmonic)**

O=C(NC1CCCC1)N[C@@H]1CCC[C@@H]([N+](=O)[O-])C1, C12H21N3O3:

Frequencies (harmonic, cm-1): 15, 29, 38, 46, 72, 78, 82, 120, 139, 177, 224, 249, 281, 321, 332, 339, 372, 385, 408, 433, 467, 479, 528, 566, 584, 630, 646, 685, 703, 771, 779, 806, 814, 830, 858, 876, 898, 900, 910, 914, 923, 947, 948, 987, 1014, 1026, 1062, 1062, 1079, 1102, 1103, 1119, 1141, 1177, 1184, 1195, 1217, 1237, 1250, 1257, 1265, 1288, 1295, 1318, 1321, 1331, 1331, 1346, 1347, 1353, 1359, 1367, 1385, 1391, 1395, 1401, 1404, 1414, 1475, 1481, 1487, 1489, 1499, 1500, 1501, 1510, 1525, 1565, 1598, 1747, 3013, 3032, 3039, 3047, 3049, 3052, 3053, 3056, 3070, 3086, 3093, 3094, 3096, 3098, 3104, 3119, 3120, 3127, 3128, 3618, 3634
Zero-point energy: 892.6 kJ/mol
Entropy at 298.15 K (vibrations below 60 cm^-1 counted as 60): 564.4 J/(mol K)
Rotational constants (GHz): 0.641, 0.295, 0.226

O=C(NC1CCCC1)N[C@@H]1CCCN[C@H]2CCS[C@@H]3CCCN[C@@]213, C18H32N4OS:

Frequencies (harmonic, cm-1): 31, 34, 38, 48, 63, 71, 89, 106, 112, 134, 167, 177, 178, 189, 216, 235, 239, 281, 293, 309, 323, 339, 367, 370, 408, 421, 439, 451, 474, 475, 502, 537, 552, 555, 591, 602, 622, 656, 684, 697, 712, 730, 750, 774, 777, 781, 788, 827, 829, 844, 866, 891, 900, 912, 916, 942, 958, 964, 965, 973, 981, 988, 1000, 1012, 1023, 1039, 1066, 1068, 1091, 1101, 1110, 1112, 1121, 1134, 1149, 1157, 1165, 1170, 1188, 1199, 1209, 1214, 1219, 1222, 1238, 1243, 1254, 1265, 1274, 1275, 1294, 1301, 1302, 1309, 1311, 1313, 1320, 1330, 1334, 1346, 1349, 1356, 1360, 1366, 1371, 1375, 1388, 1390, 1395, 1400, 1405, 1408, 1425, 1457, 1475, 1481, 1490, 1492, 1493, 1499, 1502, 1503, 1506, 1508, 1511, 1522, 1525, 1527, 1543, 1738, 2979, 2983, 3000, 3033, 3037, 3038, 3040, 3041, 3042, 3047, 3054, 3054, 3057, 3064, 3068, 3070, 3070, 3078, 3084, 3087, 3089, 3090, 3097, 3099, 3107, 3118, 3122, 3126, 3478, 3549, 3595, 3630
Zero-point energy: 1324.3 kJ/mol
Entropy at 298.15 K (vibrations below 60 cm^-1 counted as 60): 658.9 J/(mol K)
Rotational constants (GHz): 0.363, 0.152, 0.140

O=C(NC1CCCC1)N[C@@H]1OCc2ccsc2S1, C12H16N2O2S2:

Frequencies (harmonic, cm-1): 23, 25, 36, 63, 72, 88, 104, 158, 177, 200, 232, 258, 285, 305, 347, 390, 395, 422, 459, 478, 498, 531, 558, 585, 614, 638, 661, 694, 703, 704, 759, 776, 815, 820, 822, 853, 888, 899, 910, 922, 926, 946, 990, 1004, 1026, 1043, 1057, 1060, 1086, 1100, 1102, 1124, 1161, 1195, 1218, 1241, 1249, 1251, 1286, 1289, 1296, 1313, 1317, 1326, 1351, 1357, 1367, 1383, 1403, 1425, 1442, 1466, 1488, 1493, 1500, 1503, 1526, 1571, 1587, 1766, 3020, 3046, 3052, 3059, 3063, 3067, 3094, 3106, 3109, 3112, 3118, 3127, 3210, 3258, 3583, 3632
Zero-point energy: 724.1 kJ/mol
Entropy at 298.15 K (vibrations below 60 cm^-1 counted as 60): 553.8 J/(mol K)
Rotational constants (GHz): 0.778, 0.184, 0.171

O=C(NC1CCCC1)c1cc(/C=N\O)ncn1, C11H14N4O2:

Frequencies (harmonic, cm-1): 24, 35, 50, 59, 74, 82, 147, 174, 185, 213, 233, 259, 361, 390, 400, 435, 474, 499, 526, 560, 625, 641, 695, 729, 762, 781, 806, 816, 823, 830, 877, 892, 898, 910, 915, 932, 940, 974, 991, 999, 1026, 1028, 1036, 1069, 1103, 1136, 1195, 1215, 1222, 1232, 1251, 1253, 1288, 1309, 1319, 1324, 1339, 1351, 1355, 1360, 1384, 1406, 1489, 1498, 1501, 1502, 1526, 1543, 1565, 1592, 1635, 1646, 1744, 3053, 3055, 3061, 3071, 3096, 3097, 3110, 3120, 3128, 3192, 3200, 3224, 3364, 3598
Zero-point energy: 662.9 kJ/mol
Entropy at 298.15 K (vibrations below 60 cm^-1 counted as 60): 524.3 J/(mol K)
Rotational constants (GHz): 1.468, 0.189, 0.176